## Reaction enthalpies from bond strengths, calculated (gas phase, 298.15 K, bond dissociation enthalpies in kcal/mol, from a machine-learned potential, ±0.5 kcal/mol)

CCC(C)=S + Br → CBr + CCC=S
Broken: C-C in CCC(C)=S 83.6, Br-H in Br 87.2
Formed: C-Br in CBr 70.2, C-H in CCC=S 90.8
ΔH = 170.8 - 161.0 = 9.8 kcal/mol

Nc1cnc(C=O)nc1 + OO → Nc1cnc(C(=O)O)nc1 + O
Broken: C-H in Nc1cnc(C=O)nc1 92.5, O-O in OO 50.1
Formed: C-O in Nc1cnc(C(=O)O)nc1 110.6, H-O in O 118.6
ΔH = 142.6 - 229.2 = -86.6 kcal/mol